Calculated reaction enthalpies from bond strengths (isolated molecules, 298.15 K, bond dissociation enthalpies in kcal/mol, from a machine-learned potential, ±0.6 kcal/mol)

Nc1cc(O)[nH]n1 + bromine, BrBr -> NBr + Oc1cc(Br)n[nH]1
Broken: N-C in Nc1cc(O)[nH]n1 108.8, Br-Br in bromine, BrBr 46.0
Formed: N-Br in NBr 52.1, C-Br in Oc1cc(Br)n[nH]1 84.3
ΔH = 154.8 - 136.4 = 18.4 kcal/mol

Nc1ccc(-c2cc(CCl)[nH]n2)cc1 + chlorine, ClCl -> Nc1ccc(Cl)cc1 + ClCc1cc(Cl)n[nH]1
Broken: C-C in Nc1ccc(-c2cc(CCl)[nH]n2)cc1 125.4, Cl-Cl in chlorine, ClCl 57.8
Formed: C-Cl in Nc1ccc(Cl)cc1 97.6, C-Cl in ClCc1cc(Cl)n[nH]1 99.6
ΔH = 183.2 - 197.2 = -14.0 kcal/mol

Nc1ccc(-c2ccn[nH]2)cc1 + chlorine, ClCl -> Clc1ccn[nH]1 + Nc1ccc(Cl)cc1
Broken: C-C in Nc1ccc(-c2ccn[nH]2)cc1 126.9, Cl-Cl in chlorine, ClCl 57.8
Formed: C-Cl in Clc1ccn[nH]1 100.5, C-Cl in Nc1ccc(Cl)cc1 97.6
ΔH = 184.7 - 198.1 = -13.4 kcal/mol